## Vibrations, computed (isolated molecules, harmonic)

### COS(=O)(=O)c1cccc(Oc2ccccc2)c1, C13H12O4S

Frequencies (harmonic, cm-1): 14, 24, 37, 57, 78, 118, 148, 169, 219, 240, 256, 308, 320, 322, 354, 409, 419, 454, 478, 502, 537, 573, 597, 602, 622, 640, 698, 700, 708, 776, 795, 813, 838, 844, 899, 921, 929, 940, 984, 999, 1004, 1013, 1020, 1043, 1057, 1094, 1096, 1121, 1172, 1177, 1183, 1188, 1204, 1214, 1237, 1283, 1301, 1323, 1348, 1353, 1426, 1462, 1475, 1491, 1503, 1514, 1515, 1529, 1631, 1636, 1644, 1653, 3055, 3146, 3183, 3188, 3194, 3196, 3203, 3210, 3212, 3213, 3216, 3224
Zero-point energy: 143.7 kcal/mol
Entropy at 298.15 K (vibrations below 60 cm^-1 counted as 60): 532.8 J/(mol K)
Rotational constants (GHz): 0.659, 0.237, 0.203

### CC(C)(C)/C=C\[C@@H](C#N)C=O, C9H13NO

Frequencies (harmonic, cm-1): 22, 48, 84, 126, 141, 188, 233, 244, 261, 290, 323, 360, 375, 386, 404, 459, 512, 528, 563, 660, 744, 764, 897, 946, 950, 959, 967, 1008, 1018, 1050, 1054, 1062, 1084, 1218, 1241, 1247, 1270, 1307, 1348, 1400, 1406, 1408, 1425, 1446, 1489, 1491, 1501, 1512, 1520, 1538, 1697, 1784, 2293, 2965, 3027, 3028, 3032, 3100, 3105, 3109, 3112, 3114, 3121, 3126, 3155, 3170
Zero-point energy: 126.4 kcal/mol
Entropy at 298.15 K (vibrations below 60 cm^-1 counted as 60): 457.2 J/(mol K)
Rotational constants (GHz): 1.784, 0.658, 0.561

### CC(=O)NC(=O)c1nc(C(C)=O)no1, C7H7N3O4

Frequencies (harmonic, cm-1): 32, 46, 64, 73, 95, 115, 142, 178, 197, 241, 264, 304, 357, 409, 495, 516, 549, 571, 572, 634, 654, 726, 742, 809, 839, 878, 956, 973, 1010, 1030, 1051, 1054, 1067, 1167, 1184, 1287, 1340, 1391, 1418, 1428, 1461, 1470, 1479, 1483, 1504, 1534, 1605, 1781, 1789, 1802, 3056, 3069, 3129, 3144, 3176, 3182, 3556
Zero-point energy: 93.0 kcal/mol
Entropy at 298.15 K (vibrations below 60 cm^-1 counted as 60): 491.9 J/(mol K)
Rotational constants (GHz): 1.700, 0.327, 0.275

### COCc1ccc(N(C)C)o1, C8H13NO2

Frequencies (harmonic, cm-1): 37, 54, 96, 117, 146, 187, 213, 231, 257, 290, 362, 374, 384, 475, 514, 604, 638, 695, 752, 767, 840, 929, 940, 968, 1001, 1024, 1045, 1084, 1129, 1140, 1181, 1185, 1205, 1223, 1234, 1268, 1272, 1320, 1361, 1396, 1422, 1448, 1472, 1475, 1484, 1496, 1497, 1506, 1509, 1517, 1522, 1632, 1657, 2977, 2985, 2995, 3006, 3062, 3092, 3099, 3104, 3139, 3142, 3163, 3252, 3278
Zero-point energy: 128.5 kcal/mol
Entropy at 298.15 K (vibrations below 60 cm^-1 counted as 60): 446.4 J/(mol K)
Rotational constants (GHz): 2.390, 0.606, 0.547

### N#Cc1nc(CN)cs1, C5H5N3S

Frequencies (harmonic, cm-1): 60, 112, 139, 184, 250, 334, 378, 425, 493, 522, 562, 598, 698, 746, 778, 866, 896, 908, 987, 1114, 1143, 1163, 1195, 1344, 1375, 1398, 1470, 1490, 1545, 1671, 2284, 3061, 3109, 3253, 3502, 3586
Zero-point energy: 62.4 kcal/mol
Entropy at 298.15 K (vibrations below 60 cm^-1 counted as 60): 384.4 J/(mol K)
Rotational constants (GHz): 2.586, 0.955, 0.725

### CO[C@@](O)(CO)CCCl, C5H11ClO3

Frequencies (harmonic, cm-1): 49, 101, 113, 139, 174, 205, 239, 291, 324, 385, 404, 436, 489, 550, 610, 639, 693, 764, 875, 889, 959, 1032, 1079, 1089, 1114, 1128, 1161, 1186, 1203, 1226, 1262, 1290, 1345, 1372, 1386, 1414, 1458, 1469, 1480, 1489, 1498, 1510, 1525, 3023, 3057, 3083, 3098, 3104, 3114, 3147, 3150, 3162, 3742, 3818
Zero-point energy: 105.1 kcal/mol
Entropy at 298.15 K (vibrations below 60 cm^-1 counted as 60): 420.3 J/(mol K)
Rotational constants (GHz): 1.816, 0.929, 0.755